Distorted molecules: computed positions (Å), relaxed positions (Å), forces (kcal/mol/Å, ±0.2) and work on the way back, half of force times distance (kcal/mol); atoms in the order of the SMILES, hydrogens last

## NCc1cc(CF)on1

N1: at (-2.141, -0.213, 1.701); relaxed (-2.145, -0.231, 1.673); force (-4.3, -15.8, -30.9); work (0.6)
C2: at (-1.357, -1.269, 1.058); relaxed (-1.382, -1.296, 1.027); force (-70.4, -35.2, -18.7); work (1.6)
C3: at (-0.217, -0.715, 0.390); relaxed (-0.180, -0.718, 0.356); force (61.7, 20.9, -38.8); work (1.8)
C4: at (-0.128, 0.363, -0.533); relaxed (-0.119, 0.388, -0.540); force (9.0, 24.5, -14.4); work (0.4)
C5: at (1.211, 0.446, -0.850); relaxed (1.195, 0.467, -0.840); force (-44.3, 2.4, 8.1); work (0.4)
C6: at (1.981, 1.362, -1.694); relaxed (1.989, 1.375, -1.711); force (11.6, 22.6, -23.0); work (0.4)
F7: at (1.138, 2.296, -2.314); relaxed (1.139, 2.279, -2.308); force (7.8, -14.7, 9.3); work (0.2)
O8: at (1.915, -0.484, -0.229); relaxed (1.892, -0.486, -0.199); force (-25.3, -21.1, 20.7); work (0.6)
N9: at (0.976, -1.236, 0.567); relaxed (0.999, -1.240, 0.572); force (15.0, -7.9, 7.8); work (0.2)
H10: at (-1.614, 0.170, 2.436); relaxed (-1.620, 0.148, 2.451); force (12.4, 13.4, 27.6); work (0.0)
H11: at (-2.996, -0.601, 2.052); relaxed (-3.006, -0.600, 2.052); force (-5.4, -0.1, 6.8); work (0.0)
H12: at (-2.062, -1.787, 0.281); relaxed (-2.021, -1.746, 0.268); force (28.1, 24.1, 25.2); work (0.9)
H13: at (-1.050, -2.097, 1.681); relaxed (-1.046, -2.093, 1.694); force (5.7, -2.0, 11.4); work (0.1)
H14: at (-0.906, 1.041, -0.890); relaxed (-0.921, 1.015, -0.880); force (8.4, -10.6, 5.5); work (0.1)
H15: at (2.714, 1.934, -1.102); relaxed (2.725, 1.926, -1.125); force (-5.5, -6.6, -4.1); work (0.0)
H16: at (2.511, 0.807, -2.488); relaxed (2.502, 0.812, -2.490); force (-4.5, 6.1, 7.6); work (0.0)

Sum of the work: 7.4 kcal/mol. Energy above the relaxed shape: 7.5 kcal/mol

## NCSSCCl

N1: at (-0.697, 0.777, 1.952); relaxed (-0.674, 0.790, 1.977); force (25.9, -6.0, 49.9); work (0.9)
C2: at (-1.267, 0.290, 0.791); relaxed (-1.298, 0.299, 0.790); force (-43.5, -9.4, -24.9); work (0.6)
S3: at (-0.754, -1.398, 0.156); relaxed (-0.726, -1.348, 0.163); force (18.7, 14.9, 3.1); work (0.6)
S4: at (1.282, -1.042, -0.064); relaxed (1.265, -1.044, -0.087); force (-17.0, -1.4, -11.4); work (0.3)
C5: at (1.355, -0.479, -1.797); relaxed (1.376, -0.482, -1.786); force (35.3, -2.8, 14.4); work (0.5)
Cl6: at (0.856, 1.193, -2.073); relaxed (0.847, 1.204, -2.048); force (-5.0, 4.9, -0.3); work (0.0)
H7: at (0.287, 0.986, 1.829); relaxed (0.309, 0.966, 1.814); force (-0.6, 1.7, -2.2); work (0.0)
H8: at (-0.742, 0.118, 2.752); relaxed (-0.751, 0.125, 2.734); force (-3.8, 13.9, -20.1); work (0.2)
H9: at (-1.160, 1.024, -0.007); relaxed (-1.173, 1.014, -0.018); force (5.2, -6.0, -2.1); work (0.0)
H10: at (-2.360, 0.168, 0.942); relaxed (-2.362, 0.131, 0.956); force (12.3, -3.4, -2.8); work (0.0)
H11: at (0.761, -1.135, -2.400); relaxed (0.765, -1.113, -2.423); force (-5.4, -4.2, -6.9); work (0.0)
H12: at (2.439, -0.528, -2.070); relaxed (2.423, -0.542, -2.070); force (-22.0, -2.2, 3.3); work (0.2)

Sum of the work: 3.4 kcal/mol. Energy above the relaxed shape: 3.4 kcal/mol

## COC[C@@H](C=O)c1ccc(C)cc1

C1: at (2.837, 2.950, -2.069); relaxed (2.713, 2.961, -1.949); force (-67.9, -70.0, 33.8); work (5.9)
O2: at (2.730, 2.126, -0.734); relaxed (2.547, 2.191, -0.781); force (-80.0, 4.1, -58.9); work (8.8)
C3: at (1.352, 1.462, -0.836); relaxed (1.369, 1.420, -0.834); force (26.2, -18.8, 1.1); work (0.6)
C4: at (1.042, 0.796, 0.553); relaxed (1.154, 0.813, 0.539); force (203.8, 194.5, -34.2); work (13.3)
C5: at (0.775, 2.132, 1.510); relaxed (0.764, 1.868, 1.554); force (40.3, -177.6, 68.0); work (24.7)
O6: at (-0.009, 2.898, 1.174); relaxed (0.273, 2.932, 1.269); force (-54.3, 96.7, -29.8); work (-7.4)
C7: at (0.061, -0.032, 0.733); relaxed (0.077, -0.250, 0.521); force (-205.9, -189.2, -63.2); work (25.7)
C8: at (-1.281, 0.162, 0.310); relaxed (-1.254, 0.098, 0.295); force (16.4, -91.0, 44.6); work (2.8)
C9: at (-2.292, -0.973, 0.248); relaxed (-2.241, -0.878, 0.247); force (-10.5, 250.9, -35.1); work (11.7)
C10: at (-2.083, -2.172, 0.472); relaxed (-1.931, -2.226, 0.428); force (151.1, -182.4, 48.2); work (15.3)
C11: at (-3.015, -3.356, 0.402); relaxed (-2.999, -3.280, 0.350); force (47.1, 33.3, -50.2); work (2.9)
C12: at (-0.626, -2.448, 0.808); relaxed (-0.601, -2.567, 0.667); force (-56.1, 96.5, -49.0); work (-3.0)
C13: at (0.335, -1.466, 0.667); relaxed (0.391, -1.594, 0.713); force (20.1, -5.6, 66.3); work (2.4)
H14: at (3.676, 3.431, -1.741); relaxed (3.646, 3.508, -1.847); force (65.2, 27.1, -18.7); work (1.1)
H15: at (2.700, 2.278, -3.032); relaxed (2.764, 2.325, -2.838); force (21.9, 32.8, 48.6); work (6.2)
H16: at (2.029, 3.675, -1.998); relaxed (1.890, 3.671, -2.068); force (-4.3, -2.2, -8.3); work (0.6)
H17: at (1.522, 0.683, -1.581); relaxed (1.461, 0.625, -1.584); force (-5.0, -5.7, 0.2); work (0.3)
H18: at (0.498, 2.062, -1.223); relaxed (0.512, 2.048, -1.096); force (20.1, 8.3, 13.3); work (0.9)
H19: at (2.006, 0.263, 0.696); relaxed (2.091, 0.359, 0.871); force (-5.3, 16.9, 18.6); work (2.2)
H20: at (0.883, 1.717, 2.649); relaxed (0.912, 1.581, 2.609); force (9.3, 40.4, -36.3); work (-1.9)
H21: at (-1.543, 1.136, 0.208); relaxed (-1.521, 1.139, 0.166); force (-34.6, 60.4, -13.7); work (0.0)
H22: at (-3.263, -0.600, 0.002); relaxed (-3.270, -0.589, 0.075); force (-15.9, 2.1, -6.3); work (-0.2)
H23: at (-2.480, -4.047, 1.140); relaxed (-2.755, -4.134, 0.980); force (-43.9, 3.8, -32.1); work (8.4)
H24: at (-3.833, -2.720, 0.698); relaxed (-3.962, -2.885, 0.665); force (-37.9, -36.2, 8.7); work (5.3)
H25: at (-3.041, -3.575, -0.822); relaxed (-3.109, -3.643, -0.673); force (-4.4, -6.2, 82.7); work (6.5)
H26: at (-0.333, -3.390, 0.939); relaxed (-0.337, -3.606, 0.822); force (25.5, -86.4, 11.5); work (8.6)
H27: at (1.395, -1.756, 0.893); relaxed (1.418, -1.881, 0.899); force (-21.2, 3.3, -9.9); work (-0.5)

Sum of the work: 141.4 kcal/mol. Energy above the relaxed shape: 145.7 kcal/mol

## CP(C)CC[C@@H](Br)c1ccncc1

C1: at (1.113, -0.005, -3.115); relaxed (1.094, 0.012, -3.066); force (36.8, 41.1, 66.2); work (1.6)
P2: at (0.476, 1.127, -1.629); relaxed (0.472, 1.052, -1.689); force (-3.2, -42.4, -46.1); work (3.0)
C3: at (-0.702, 2.148, -2.675); relaxed (-0.671, 2.141, -2.628); force (15.7, 16.2, 92.1); work (2.4)
C4: at (-0.747, -0.164, -0.959); relaxed (-0.757, -0.139, -0.993); force (5.8, -9.9, -40.9); work (0.5)
C5: at (-1.580, 0.418, 0.134); relaxed (-1.584, 0.420, 0.167); force (-5.8, 25.7, 10.1); work (0.2)
C6: at (-0.749, 0.920, 1.345); relaxed (-0.715, 0.842, 1.345); force (63.8, -47.2, -22.3); work (2.9)
Br7: at (-1.807, 1.534, 2.734); relaxed (-1.871, 1.581, 2.747); force (-26.1, 20.0, 25.3); work (1.5)
C8: at (0.145, -0.281, 1.920); relaxed (0.113, -0.276, 1.901); force (-43.4, 82.2, -50.3); work (1.4)
C9: at (1.481, -0.201, 1.764); relaxed (1.500, -0.221, 1.833); force (20.7, -62.2, 39.9); work (2.2)
C10: at (2.195, -1.290, 2.300); relaxed (2.242, -1.304, 2.296); force (53.4, 17.7, -9.3); work (1.1)
N11: at (1.723, -2.385, 2.874); relaxed (1.702, -2.409, 2.808); force (-12.3, -7.0, -8.9); work (0.5)
C12: at (0.385, -2.470, 2.866); relaxed (0.367, -2.451, 2.872); force (19.7, 54.2, -17.1); work (0.3)
C13: at (-0.393, -1.401, 2.410); relaxed (-0.462, -1.426, 2.439); force (-58.7, -72.6, 36.8); work (3.5)
H14: at (1.675, -0.836, -2.721); relaxed (1.701, -0.798, -2.666); force (6.5, -4.8, 7.6); work (0.2)
H15: at (0.323, -0.387, -3.628); relaxed (0.278, -0.411, -3.654); force (-55.6, -19.7, -35.2); work (1.9)
H16: at (1.767, 0.561, -3.753); relaxed (1.725, 0.615, -3.718); force (3.8, 7.4, -6.3); work (0.0)
H17: at (-0.105, 2.759, -3.278); relaxed (-0.091, 2.807, -3.266); force (14.4, 23.5, -23.1); work (0.5)
H18: at (-1.363, 1.558, -3.186); relaxed (-1.359, 1.563, -3.250); force (-36.3, -34.3, -35.0); work (1.0)
H19: at (-1.272, 2.762, -1.923); relaxed (-1.247, 2.761, -1.942); force (10.7, -6.0, -22.1); work (0.3)
H20: at (-1.444, -0.552, -1.801); relaxed (-1.430, -0.466, -1.791); force (26.4, 16.1, 27.4); work (1.0)
H21: at (-0.190, -1.038, -0.589); relaxed (-0.201, -1.019, -0.657); force (0.9, 6.0, -4.6); work (0.2)
H22: at (-2.097, 1.312, -0.326); relaxed (-2.168, 1.282, -0.160); force (-3.8, -25.0, 20.9); work (2.2)
H23: at (-2.228, -0.397, 0.487); relaxed (-2.296, -0.332, 0.508); force (-9.6, 17.2, 0.0); work (0.9)
H24: at (0.022, 1.688, 1.051); relaxed (-0.069, 1.671, 1.070); force (-27.5, -12.0, 6.0); work (1.4)
H25: at (1.998, 0.620, 1.430); relaxed (1.996, 0.644, 1.416); force (21.5, 39.1, -22.1); work (0.6)
H26: at (3.307, -1.243, 2.248); relaxed (3.323, -1.279, 2.251); force (-20.1, -0.3, 2.6); work (-0.2)
H27: at (-0.055, -3.334, 3.232); relaxed (-0.059, -3.351, 3.295); force (-16.2, -33.7, 16.5); work (0.8)
H28: at (-1.487, -1.550, 2.552); relaxed (-1.535, -1.517, 2.536); force (18.4, 10.7, -8.0); work (-0.2)

Sum of the work: 31.9 kcal/mol. Energy above the relaxed shape: 31.9 kcal/mol

## FC(F)(F)C1=CCC[C@@H]1C1CCC1

F1: at (0.688, 2.479, 1.289); relaxed (0.616, 2.487, 1.150); force (-108.5, 67.4, 11.1); work (3.4)
C2: at (1.626, 1.724, 1.007); relaxed (1.648, 1.647, 0.969); force (26.0, -132.6, -15.0); work (5.7)
F3: at (1.893, 1.050, 2.177); relaxed (1.775, 0.945, 2.107); force (-8.5, -21.4, -5.7); work (1.8)
F4: at (2.642, 2.387, 0.801); relaxed (2.744, 2.404, 0.848); force (130.6, 100.4, -20.9); work (7.0)
C5: at (1.509, 0.805, -0.196); relaxed (1.442, 0.750, -0.198); force (-87.7, -56.9, -30.3); work (4.5)
C6: at (2.153, 0.734, -1.426); relaxed (2.192, 0.776, -1.301); force (67.8, 127.5, 154.5); work (13.7)
C7: at (1.856, -0.345, -2.199); relaxed (1.784, -0.305, -2.261); force (-83.4, -37.8, -129.0); work (6.2)
C8: at (0.463, -0.830, -1.758); relaxed (0.415, -0.741, -1.715); force (-57.8, 96.4, 48.6); work (6.7)
C9: at (0.279, -0.329, -0.180); relaxed (0.409, -0.358, -0.221); force (186.1, -53.1, -47.2); work (13.8)
C10: at (-1.013, -0.093, 0.324); relaxed (-0.980, -0.015, 0.279); force (14.8, 126.5, -18.6); work (5.6)
C11: at (-1.962, -1.156, 0.166); relaxed (-2.054, -1.123, 0.177); force (-180.0, 159.0, -16.2); work (10.8)
C12: at (-2.587, -0.500, 1.510); relaxed (-2.645, -0.606, 1.507); force (139.5, -171.5, 24.6); work (5.0)
C13: at (-1.134, 0.062, 1.860); relaxed (-1.282, 0.059, 1.794); force (-142.4, 52.7, -107.8); work (14.0)
H14: at (3.047, 1.459, -1.519); relaxed (3.018, 1.450, -1.464); force (-33.4, -31.9, -9.5); work (0.4)
H15: at (1.817, -0.024, -3.305); relaxed (1.737, 0.041, -3.292); force (-7.5, -2.5, 26.7); work (0.4)
H16: at (2.542, -1.114, -2.366); relaxed (2.513, -1.119, -2.228); force (32.8, -31.8, 19.9); work (1.0)
H17: at (0.270, -1.836, -1.890); relaxed (0.205, -1.797, -1.874); force (-8.4, -46.0, -5.4); work (-0.7)
H18: at (-0.477, -0.199, -2.133); relaxed (-0.368, -0.167, -2.216); force (51.5, -29.5, -8.8); work (2.7)
H19: at (0.773, -1.209, 0.423); relaxed (0.786, -1.191, 0.384); force (-20.4, 31.3, -14.6); work (0.4)
H20: at (-1.414, 0.925, -0.150); relaxed (-1.337, 0.892, -0.217); force (11.8, -46.0, 19.3); work (0.6)
H21: at (-2.774, -1.176, -0.673); relaxed (-2.692, -1.144, -0.704); force (40.9, 11.3, 22.2); work (1.5)
H22: at (-1.690, -2.045, 0.241); relaxed (-1.597, -2.105, 0.311); force (66.9, -176.0, 28.9); work (9.4)
H23: at (-3.288, 0.096, 1.358); relaxed (-3.418, 0.140, 1.329); force (-128.2, 133.6, -39.9); work (11.9)
H24: at (-2.990, -1.250, 2.151); relaxed (-3.016, -1.340, 2.218); force (-3.1, -13.6, 20.6); work (1.3)
H25: at (-0.698, -0.643, 2.346); relaxed (-0.625, -0.615, 2.347); force (76.0, -90.8, 76.2); work (1.5)
H26: at (-1.355, 0.981, 2.304); relaxed (-1.272, 1.035, 2.271); force (24.6, 35.3, 16.3); work (1.7)

Sum of the work: 130.5 kcal/mol. Energy above the relaxed shape: 127.6 kcal/mol

## N#CCC(=O)C(=O)Cl

N1: at (-2.419, -1.854, 1.498); relaxed (-2.284, -1.752, 1.384); force (112.1, 87.9, -78.2); work (16.5)
C2: at (-1.591, -1.170, 0.873); relaxed (-1.639, -1.088, 0.694); force (-98.0, -37.3, 8.7); work (0.0)
C3: at (-0.739, -0.075, -0.299); relaxed (-0.843, -0.249, -0.193); force (-119.1, -93.1, 23.0); work (15.5)
C4: at (0.457, -0.082, 0.402); relaxed (0.536, 0.033, 0.373); force (158.9, 95.1, 156.2); work (9.5)
O5: at (0.876, -0.277, 1.678); relaxed (0.945, -0.351, 1.429); force (-64.4, 9.3, -176.6); work (19.4)
C6: at (1.375, 0.951, -0.550); relaxed (1.397, 0.896, -0.572); force (-20.4, -24.5, -110.2); work (1.7)
O7: at (0.946, 1.252, -1.765); relaxed (1.001, 1.261, -1.633); force (60.7, -25.5, 160.2); work (12.1)
Cl8: at (3.027, 1.124, 0.087); relaxed (2.973, 1.271, 0.056); force (-31.0, 9.2, -18.6); work (1.8)
H9: at (-0.510, -0.689, -1.271); relaxed (-0.737, -0.722, -1.169); force (-29.0, 31.9, 35.9); work (4.6)
H10: at (-1.324, 0.944, -0.367); relaxed (-1.350, 0.700, -0.371); force (30.1, -52.8, -0.4); work (6.1)

Sum of the work: 87.2 kcal/mol. Energy above the relaxed shape: 101.4 kcal/mol